## Isomers, calculated (gas phase, 298.15 K)

### C12H17NO2S (±0.03 eV)

isomer: relative enthalpy (eV)
O=S(=O)(Nc1ccccc1)C1CCCCC1: 0.000
CN(C)C/C=C/c1cccc(S(C)(=O)=O)c1: 1.483
CO/C(Cc1ccc(OC)cc1)=N/CSC: 1.319

### C10H18N2O6S (±0.013 eV)

COC[C@H]1C[C@H](C(=O)CS(N)(=O)=O)C[C@@H]([N+](=O)[O-])C1: 0.075
COC[C@H]1C[C@@H](C(=O)CS(N)(=O)=O)C[C@@H]([N+](=O)[O-])C1: 0.000
COC[C@H]1C[C@H](C(=O)CS(N)(=O)=O)C[C@H]([N+](=O)[O-])C1: 0.028
COC[C@H]1C[C@@H](C(=O)CS(N)(=O)=O)C[C@H]([N+](=O)[O-])C1: 0.069

### C13H13F3O (±0.012 eV)

O=C(/C=C\CC(F)(F)F)CCc1ccccc1: 0.047
O=C(/C=C/CC(F)(F)F)CCc1ccccc1: 0.000

### C18H30FNO2 (±0.014 eV)

C=C[C@]12CCC[C@@]1(OCC)[C@](C)([C@H](F)[C@H]1CCOC1)CCN2: 0.000
C=C[C@]12CCC[C@]1(OCC)[C@](C)([C@H](F)[C@@H]1CCOC1)CCN2: 0.336
C=C[C@]12CCC[C@]1(OCC)[C@@](C)([C@H](F)[C@@H]1CCOC1)CCN2: 0.333
C=C[C@]12CCC[C@]1(OCC)[C@@](C)([C@@H](F)[C@H]1CCOC1)CCN2: 0.398